Geometry, computed (isolated molecules, Å, at the energy minimum):

C1CO[C@@H]2OCC[C@H]3COCC[C@@]32C1, C11H18O3:

32
C11H18O3
C 0.92 -0.73 1.27
H -0.39 1.83 -0.72
H 1.49 2.70 -1.32
H 0.45 -0.48 2.23
H 1.34 -2.75 1.92
C 2.17 0.66 -1.10
H -2.17 -2.64 -0.02
H -2.62 2.37 -0.10
C 0.13 -0.06 0.14
H -3.30 -0.25 -0.34
O -0.39 -2.80 0.91
H 1.51 -2.50 0.18
O 1.11 2.10 0.61
H 2.89 2.52 -0.24
H -0.79 -2.34 -1.08
C -1.27 -0.69 0.26
H 2.89 0.14 -0.46
C -2.35 1.50 0.51
H 1.14 -1.20 -1.45
H -2.09 0.45 -1.40
C -1.19 -2.17 -0.08
C 0.91 -2.24 1.06
H 2.64 0.75 -2.08
H -1.49 -0.69 1.33
C 1.95 2.07 -0.54
O -1.10 1.75 1.17
H 0.25 0.20 -2.00
H 1.95 -0.39 1.33
C 0.88 -0.18 -1.19
H -3.07 1.39 1.31
C -2.32 0.21 -0.36
C -0.08 1.45 0.27

Rotational constants (GHz): 0.963, 0.736, 0.523

C1CO[C@@H]2OCC[C@H]3COCC[C@]32C1, C11H18O3:

32
C11H18O3
O -2.41 0.01 -0.19
C -1.19 0.67 -0.25
C -0.05 -1.53 -0.59
H -2.32 -0.86 -2.06
C 1.33 0.50 -0.02
H -1.69 -2.55 0.39
H -0.78 0.31 2.18
C -1.43 -2.17 -0.60
O 1.83 0.72 2.36
H 2.55 1.99 0.96
H 0.69 -2.22 -0.17
H -3.48 -1.53 -0.91
O -1.01 1.14 -1.57
H 1.04 -0.75 3.48
H -1.45 -3.02 -1.28
H -0.72 -1.41 1.90
C 1.16 -0.53 2.42
C -0.19 -0.48 1.72
C 1.38 1.23 -1.37
C 1.63 1.43 1.14
H 1.78 -1.32 1.98
H 1.51 0.50 -2.17
H -0.02 2.83 -0.93
H 0.11 2.42 -2.65
H 0.82 2.16 1.28
H -1.29 1.53 0.42
H 0.25 -1.33 -1.62
H 2.11 -0.26 -0.02
H 2.24 1.90 -1.39
C -0.02 -0.22 0.21
C 0.11 2.01 -1.64
C -2.47 -1.15 -1.02

Rotational constants (GHz): 1.049, 0.696, 0.522

C1CO[C@@H]2OCN[C@@H]2C1, C6H11NO2:

20
C6H11NO2
C -0.58 0.23 -0.83
H 1.08 -2.28 0.14
C 0.48 2.21 -0.16
H -2.29 -0.68 0.10
C -1.24 -0.93 -0.09
O 1.53 -0.26 0.34
C -0.50 -1.26 1.19
H 1.34 -0.42 -1.71
H -0.59 -0.44 1.90
H -0.93 0.25 -1.86
C 0.95 0.17 -0.87
O 1.33 1.49 -1.06
H -1.44 2.08 -0.78
H 0.90 2.16 0.84
H -0.91 -2.16 1.66
H -1.24 -1.80 -0.74
N -0.82 1.55 -0.19
H 1.55 -1.70 1.74
C 0.96 -1.46 0.86
H 0.43 3.24 -0.49

Rotational constants (GHz): 2.849, 1.685, 1.315

C1CO[C@@H]2S[C@@H]2C1, C5H8OS:

15
C5H8OS
C 0.06 -1.30 0.11
H -1.43 1.97 -0.94
H -0.97 -1.66 0.01
S 0.83 2.25 0.01
C -0.35 1.09 0.79
H 1.47 -0.28 -1.17
H 1.19 -0.18 1.56
H 0.68 -2.17 0.33
C 0.46 -0.69 -1.22
H -1.03 1.59 1.47
H -0.42 -0.60 2.09
O -0.45 0.34 -1.59
C -0.61 1.33 -0.65
H 0.41 -1.42 -2.03
C 0.16 -0.27 1.23

Rotational constants (GHz): 3.698, 2.160, 1.697

C1CO[C@@H]2S[C@H]2C1, C5H8OS:

15
C5H8OS
H -1.08 -1.03 1.37
H 0.84 0.09 -1.63
H 1.76 -0.56 0.37
C -0.27 -1.26 0.67
C 0.54 1.21 0.17
H 0.14 -2.24 0.92
O -0.86 -1.41 -0.65
S -1.21 0.92 -2.45
H 1.03 -0.08 1.89
H -0.24 1.75 0.70
H -1.83 0.34 -0.23
C 0.84 -0.18 0.82
C -1.14 -0.08 -0.95
H 1.44 1.83 0.16
C 0.08 0.71 -1.17

Rotational constants (GHz): 4.311, 1.894, 1.421

C1CO[C@@H]2SCC[C@@H]2C1, C7H12OS:

21
C7H12OS
H 0.50 2.36 -1.13
H 0.35 1.32 1.35
C 1.13 0.45 -1.84
H -0.98 -2.68 1.76
H -1.34 -0.04 -0.78
H 2.01 -0.36 1.19
H -0.17 -0.64 2.69
C -0.85 -1.86 1.06
C 1.27 -0.35 0.39
C 0.04 1.44 -1.48
H -1.60 1.53 -0.05
C -0.83 0.83 -0.38
H -1.69 -1.88 0.36
C 0.02 0.42 0.82
O 1.95 0.16 -0.72
S 0.71 -2.10 0.14
H 0.68 -0.48 -2.21
H 1.80 0.84 -2.59
C -0.73 -0.51 1.76
H -0.56 1.67 -2.36
H -1.71 -0.12 2.02

Rotational constants (GHz): 2.243, 1.361, 1.055